# Reaction enthalpies from bond strengths (calculated, gas phase, 298.15 K, bond dissociation enthalpies in kJ/mol, from a machine-learned potential, ±2 kJ/mol)

C#CCC#CCNC(C)=O + hydrogen fluoride, F → CC(=O)NCF + propargylacetylene, C#CCC#C
Broken: C-C in C#CCC#CCNC(C)=O 488.6, F-H in hydrogen fluoride, F 570.3
Formed: C-F in CC(=O)NCF 457.3, C-H in propargylacetylene, C#CCC#C 559.2
ΔH = 1058.9 - 1016.5 = 42.4 kJ/mol